Dissociation curves (computed, gas phase, molecules kept rigid in the shapes that they have in contact, zero with the same shapes far apart, machine-learned potential, ±0.1 kcal/mol)

**N#CC[C@@H](O)S and Oc1ccccc1, S···H**

distance (Å)  interaction energy (kcal/mol)
2.18          -5.1
2.38          -9.0
2.58          -9.9
2.78          -9.4
2.98          -8.2
3.28          -6.2
3.58          -4.5
4.08          -2.6
4.58          -1.5
5.58          -0.5
6.58          -0.2
8.58          -0.1

**C=C=CCC=C and Oc1ccccc1, C···H**

distance (Å)  interaction energy (kcal/mol)
1.94          -3.3
2.14          -5.3
2.34          -5.8
2.54          -5.5
2.74          -4.9
3.04          -3.9
3.34          -3.0
3.84          -1.9
4.34          -1.2
5.34          -0.5
6.34          -0.2
8.34          0.0

**CO[C@@](C)(O)Br and C1CO1, H···O**

distance (Å)  interaction energy (kcal/mol)
1.34          -1.8
1.54          -9.3
1.74          -10.9
1.94          -10.1
2.14          -8.6
2.44          -6.2
2.74          -4.4
3.24          -2.4
3.74          -1.3
4.74          -0.5
5.74          -0.2
7.74          0.0